**Bonds broken and formed (computed, gas phase, 298.15 K, bond dissociation enthalpies in kJ/mol, machine-learned potential, ±2 kJ/mol)**

NCCC=NCC1CC1 + hydrogen bromide, Br -> NCBr + CC=NCC1CC1; broken C-C in NCCC=NCC1CC1 305, Br-H in hydrogen bromide, Br 365; formed C-Br in NCBr 285, C-H in CC=NCC1CC1 381; ΔH 670 - 666 = 4 kJ/mol

OCc1csc(F)n1 + ammonia, N -> NCO + Fc1nccs1; broken C-C in OCc1csc(F)n1 433, N-H in ammonia, N 449; formed C-N in NCO 369, C-H in Fc1nccs1 481; ΔH 882 - 850 = 32 kJ/mol

CC(C#N)C(F)F + chlorine, ClCl -> CC(C#N)C(F)(F)Cl + hydrogen chloride, Cl; broken C-H in CC(C#N)C(F)F 429, Cl-Cl in chlorine, ClCl 242; formed C-Cl in CC(C#N)C(F)(F)Cl 360, H-Cl in hydrogen chloride, Cl 431; ΔH 671 - 791 = -120 kJ/mol